Relaxed molecules, calculated positions (Å). Atoms in the order of the SMILES, hydrogens last

atom x y z
C1 -0.201 0.083 -1.705
S2 -0.909 1.011 -0.345
O3 -2.038 0.183 0.193
C4 0.434 0.776 0.853
C5 0.744 -0.678 1.116
O6 -0.310 -1.458 1.306
S7 2.271 -1.231 1.176
H8 0.713 0.579 -2.029
H9 -0.939 0.098 -2.501
H10 0.000 -0.940 -1.391
H11 1.317 1.305 0.507
H12 0.056 1.247 1.761
H13 -1.138 -0.973 1.060

Bonds of each atom but hydrogen, with their lengths:
C1: S2 1.792, H8 1.089, H9 1.086, H10 1.089
S2: C1 1.792, O3 1.500, C4 1.815
O3: S2 1.500
C4: S2 1.815, C5 1.510, H11 1.086, H12 1.090
C5: C4 1.510, O6 1.325, S7 1.625
O6: C5 1.325, H13 0.991
S7: C5 1.625

Double bonds: S2=O3, C5=S7

SMILES: C[S@@](=O)CC(O)=S


atom x y z
C1 -1.219 0.953 -2.234
C2 -0.739 0.457 -1.084
C3 -0.997 -0.953 -0.648
C4 0.071 1.374 -0.265
N5 0.619 1.183 0.866
C6 0.506 0.050 1.673
C7 1.768 -0.767 1.750
O8 -0.471 -0.164 2.354
H9 -1.824 0.354 -2.898
H10 -1.016 1.974 -2.526
H11 -1.593 -0.979 0.262
H12 -1.518 -1.496 -1.434
H13 -0.064 -1.477 -0.436
H14 0.227 2.354 -0.713
H15 2.190 -0.932 0.760
H16 2.506 -0.217 2.334
H17 1.554 -1.712 2.239

Bonds of each atom but hydrogen, with their lengths:
C1: C2 1.341, H9 1.080, H10 1.081
C2: C1 1.341, C3 1.498, C4 1.472
C3: C2 1.498, H11 1.088, H12 1.088, H13 1.091
C4: C2 1.472, N5 1.271, H14 1.089
N5: C4 1.271, C6 1.396
C6: N5 1.396, C7 1.505, O8 1.210
C7: C6 1.505, H15 1.089, H16 1.090, H17 1.085
O8: C6 1.210

Double bonds: C1=C2, C4=N5, C6=O8

SMILES: C=C(C)/C=N\C(C)=O